Bond lengths and angles (computed, gas phase, atoms numbered as in the SMILES, hydrogens last)

**CSc1nc[nH]n1**

bond,length (Å)
C1-S2,1.799
S2-C3,1.739
C3:N4,1.365
N4:C5,1.316
C5:N6,1.340
N6:N7,1.358
N7:C3,1.324
C1-H8,1.086
C1-H9,1.086
C1-H10,1.087
C5-H11,1.076
N6-H12,1.003

angle,value (degrees)
C1-S2-C3,99.1
S2-C3-N4,120.5
S2-C3-N7,124.2
N4-C3-N7,115.2
C3-N4-C5,102.4
N4-C5-N6,110.4
C5-N6-N7,110.4
N6-N7-C3,101.6

**NNc1cnn([C@@H](N)C[C@@H]2CCC[C@H]3C[C@@H]4CCCC[C@]432)n1**

bond,length (Å)
N1-N2,1.417
N2-C3,1.390
C3:C4,1.403
C4:N5,1.336
N5:N6,1.315
N6-C7,1.487
C7-N8,1.428
C7-C9,1.525
C9-C10,1.537
C10-C11,1.582
C11-C12,1.558
C12-C13,1.562
C13-C14,1.506
C14-C15,1.561
C15-C16,1.548
C16-C17,1.511
C17-C18,1.545
C18-C19,1.545
C19-C20,1.551
C20-C21,1.537
N6:N22,1.335
N22:C3,1.332
C21-C10,1.540
C21-C14,1.557
C21-C16,1.554
N1-H23,1.012
N1-H24,1.016
N2-H25,1.006
C4-H26,1.075
C7-H27,1.090
N8-H28,1.011
N8-H29,1.012
C9-H30,1.091
C9-H31,1.089
C10-H32,1.092
C11-H33,1.092
C11-H34,1.092
C12-H35,1.091
C12-H36,1.088
C13-H37,1.091
C13-H38,1.091
C14-H39,1.089
C15-H40,1.089
C15-H41,1.089
C16-H42,1.095
C17-H43,1.091
C17-H44,1.093
C18-H45,1.094
C18-H46,1.093
C19-H47,1.093
C19-H48,1.092
C20-H49,1.093
C20-H50,1.092

angle,value (degrees)
N1-N2-C3,116.9
N2-C3-C4,129.3
N2-C3-N22,122.0
C4-C3-N22,108.6
C3-C4-N5,108.0
C4-N5-N6,104.3
N5-N6-C7,123.6
N5-N6-N22,115.5
C7-N6-N22,120.5
N6-C7-N8,112.3
N6-C7-C9,108.5
N8-C7-C9,112.5
C7-C9-C10,113.7
C9-C10-C11,112.1

**C(=C/[C@@H]1CCCCCS1)/c1c[nH]c2ccccc12**

bond,length (Å)
C1=C2,1.341
C2-C3,1.495
C3-C4,1.532
C4-C5,1.527
C5-C6,1.534
C6-C7,1.529
C7-C8,1.521
C8-S9,1.810
C1-C10,1.459
C10:C11,1.374
C11:N12,1.376
N12:C13,1.374
C13:C14,1.395
C14:C15,1.384
C15:C16,1.406
C16:C17,1.383
C17:C18,1.401
S9-C3,1.825
C18:C10,1.442
C18:C13,1.409
C1-H19,1.084
C2-H20,1.085
C3-H21,1.091
C4-H22,1.095
C4-H23,1.092
C5-H24,1.092
C5-H25,1.091
C6-H26,1.091
C6-H27,1.095
C7-H28,1.092
C7-H29,1.094
C8-H30,1.092
C8-H31,1.090
C11-H32,1.076
N12-H33,1.002
C14-H34,1.081
C15-H35,1.081
C16-H36,1.081
C17-H37,1.081

angle,value (degrees)
C2-C1-C10,127.9
C1-C2-C3,126.0
C2-C3-C4,111.2
C2-C3-S9,108.5
C4-C3-S9,113.2
C3-C4-C5,115.8
C4-C5-C6,115.7
C5-C6-C7,114.0
C6-C7-C8,116.1
C7-C8-S9,116.2
C8-S9-C3,98.4
C1-C10-C11,129.5
C1-C10-C18,124.5
C11-C10-C18,105.9